**Geometry and vibrations (computed, gas phase, Å, at the energy minimum)**

O=C(Cc1ccc(F)cc1)NCB(O)O, C9H11BFNO3:

Harmonic vibrations (cm^-1): 12, 23, 40, 63, 97, 144, 177, 220, 244, 284, 310, 358, 419, 422, 424, 440, 443, 485, 521, 564, 631, 645, 679, 711, 739, 779, 813, 832, 840, 851, 861, 884, 930, 958, 977, 985, 1036, 1039, 1080, 1113, 1153, 1178, 1179, 1224, 1266, 1274, 1295, 1307, 1316, 1327, 1357, 1425, 1450, 1461, 1468, 1487, 1551, 1574, 1644, 1659, 1706, 3026, 3062, 3119, 3121, 3177, 3195, 3217, 3218, 3577, 3658, 3848
Zero-point energy: 126.6 kcal/mol
Entropy at 298.15 K (vibrations below 60 cm^-1 counted as 60): 497.9 J/(mol K)
Rotational constants (GHz): 1.000, 0.293, 0.266

26
O=C(Cc1ccc(F)cc1)NCB(O)O C9H11BFNO3
O 1.96 -0.83 -0.69
C 0.92 -0.41 -1.20
C 0.69 1.08 -1.38
C 0.12 1.68 -0.11
C -1.13 2.29 -0.12
C -1.67 2.83 1.04
C -0.94 2.75 2.21
F -1.45 3.27 3.34
C 0.30 2.15 2.26
C 0.83 1.61 1.09
N -0.08 -1.21 -1.60
C -0.02 -2.67 -1.55
B 0.12 -3.31 -0.09
O 1.03 -2.88 0.81
O -0.70 -4.35 0.20
H 1.66 1.52 -1.60
H 0.02 1.28 -2.21
H -1.69 2.35 -1.04
H -2.64 3.31 1.05
H 0.84 2.10 3.19
H 1.80 1.13 1.10
H -0.89 -0.78 -2.01
H -0.93 -3.04 -2.02
H 0.81 -3.01 -2.17
H 1.57 -2.17 0.43
H -0.51 -4.71 1.07

C#Cc1cccc(C(=O)COC)c1, C11H10O2:

Harmonic vibrations (cm^-1): 33, 45, 100, 104, 127, 158, 181, 205, 273, 358, 371, 403, 430, 464, 492, 534, 553, 582, 629, 663, 689, 699, 724, 823, 873, 923, 952, 965, 1009, 1014, 1018, 1084, 1110, 1155, 1183, 1186, 1209, 1228, 1292, 1308, 1331, 1346, 1377, 1448, 1477, 1492, 1504, 1512, 1518, 1622, 1645, 1738, 2168, 3004, 3029, 3065, 3093, 3151, 3192, 3206, 3214, 3224, 3462
Zero-point energy: 112.9 kcal/mol
Entropy at 298.15 K (vibrations below 60 cm^-1 counted as 60): 461.5 J/(mol K)
Rotational constants (GHz): 1.167, 0.575, 0.426

23
C#Cc1cccc(C(=O)COC)c1 C11H10O2
C 4.00 -1.13 0.95
C 3.08 -0.69 0.30
C 1.99 -0.16 -0.46
C 2.11 -0.00 -1.84
C 1.06 0.51 -2.58
C -0.13 0.87 -1.95
C -0.26 0.71 -0.57
C -1.54 1.14 0.06
O -2.38 1.74 -0.57
C -1.78 0.85 1.54
O -1.50 -0.47 1.92
C -2.39 -1.39 1.33
C 0.80 0.20 0.17
H 4.81 -1.53 1.52
H 3.04 -0.29 -2.33
H 1.16 0.63 -3.65
H -0.96 1.28 -2.51
H -2.83 1.11 1.74
H -1.14 1.50 2.14
H -2.30 -1.39 0.24
H -3.43 -1.16 1.59
H -2.13 -2.38 1.70
H 0.71 0.05 1.24

CC(=O)N[C@H](C)Oc1nnno1, C5H8N4O3:

Harmonic vibrations (cm^-1): 19, 37, 75, 80, 103, 172, 201, 244, 281, 336, 352, 439, 479, 554, 608, 631, 638, 668, 675, 764, 780, 868, 920, 971, 1010, 1012, 1043, 1065, 1084, 1138, 1166, 1222, 1274, 1366, 1393, 1409, 1412, 1426, 1445, 1478, 1492, 1499, 1509, 1552, 1625, 1783, 3053, 3062, 3126, 3146, 3151, 3168, 3179, 3611
Zero-point energy: 94.1 kcal/mol
Entropy at 298.15 K (vibrations below 60 cm^-1 counted as 60): 452.6 J/(mol K)
Rotational constants (GHz): 1.616, 0.605, 0.540

20
CC(=O)N[C@H](C)Oc1nnno1 C5H8N4O3
C -0.92 2.41 -1.50
C 0.28 1.53 -1.25
O 1.43 1.89 -1.40
N -0.04 0.25 -0.84
C 0.96 -0.65 -0.40
C 0.62 -2.09 -0.67
O 1.26 -0.48 1.04
C 0.26 -0.56 1.87
N -1.01 -0.72 1.63
N -1.57 -0.74 2.88
N -0.73 -0.60 3.79
O 0.55 -0.47 3.16
H -1.50 2.52 -0.58
H -1.56 1.96 -2.25
H -0.57 3.38 -1.83
H -0.99 0.05 -0.57
H 1.90 -0.34 -0.85
H 0.58 -2.24 -1.75
H 1.39 -2.74 -0.26
H -0.34 -2.36 -0.24